Electron affinities of radicals (calculated, isolated molecules, 298.15 K, from a machine-learned potential, ±2 kJ/mol):

| radical | anion | electron affinity (kJ/mol) |
| --- | --- | --- |
| CS[CH]C(=O)CP(C)C | CS[CH-]C(=O)CP(C)C | 197.8 |
| CSCC(=O)[CH]P(C)C | CSCC(=O)[CH-]P(C)C | 215.3 |